# Computed enthalpies of isomers (isolated molecules, 298.15 K)

## C6H9FO (±0.4 kcal/mol)

{"isomer": "C=C/C=C/[C@H](O)CF", "enthalpy_above_the_lowest_of_these_kcal_per_mol": 0.0}
{"isomer": "C=C(C)[C@H](O)/C=C/F", "enthalpy_above_the_lowest_of_these_kcal_per_mol": 2.7}
{"isomer": "F[C@H]1CC[C@@H]1[C@H]1CO1", "enthalpy_above_the_lowest_of_these_kcal_per_mol": 16.2}
{"isomer": "COCC=C=CCF", "enthalpy_above_the_lowest_of_these_kcal_per_mol": 28.2}

## C12H20ClNO2 (±0.7 kcal/mol)

{"isomer": "CO[C@]1(Cl)CC[C@@H]2[C@H](CCC[C@H]2C(N)=O)C1", "enthalpy_above_the_lowest_of_these_kcal_per_mol": 0.0}
{"isomer": "CC(=O)[C@]1(Cl)NC[C@@H]2CCCCCC[C@@H]2O1", "enthalpy_above_the_lowest_of_these_kcal_per_mol": 27.5}

## C7H7N3OS (±0.5 kcal/mol)

{"isomer": "N[C@H](O)c1ccc2nnsc2c1", "enthalpy_above_the_lowest_of_these_kcal_per_mol": 0.0}
{"isomer": "c1c[nH]c(COc2nncs2)c1", "enthalpy_above_the_lowest_of_these_kcal_per_mol": 14.0}
{"isomer": "CSc1cnnnc1C#CCO", "enthalpy_above_the_lowest_of_these_kcal_per_mol": 80.2}

## C18H22F2N2OS (±0.3 kcal/mol)

{"isomer": "C#C[C@H]1[C@H](C(F)F)CC[C@@H]1SC[C@@](C)(C(C)=O)c1ccc(N)cn1", "enthalpy_above_the_lowest_of_these_kcal_per_mol": 0.0}
{"isomer": "C#C[C@H]1[C@H](C(F)F)CC[C@@H]1SC[C@](C)(C(C)=O)c1ccc(N)cn1", "enthalpy_above_the_lowest_of_these_kcal_per_mol": 0.2}
{"isomer": "C#C[C@H]1[C@@H](SC[C@](C)(C(C)=O)c2ccc(N)cn2)CC[C@@H]1C(F)F", "enthalpy_above_the_lowest_of_these_kcal_per_mol": 1.1}
{"isomer": "C#C[C@H]1[C@H](SC[C@](C)(C(C)=O)c2ccc(N)cn2)CC[C@H]1C(F)F", "enthalpy_above_the_lowest_of_these_kcal_per_mol": 3.3}

## C13H24N2OS (±0.7 kcal/mol)

{"isomer": "CS[C@H]1CC[C@H]2CC[C@H](C)[C@@]2(NC(C)=O)CN1", "enthalpy_above_the_lowest_of_these_kcal_per_mol": 0.0}
{"isomer": "CC(C)(C)[C@]12NCSC[C@H]1CCC[C@@H]2C(N)=O", "enthalpy_above_the_lowest_of_these_kcal_per_mol": 5.9}
{"isomer": "CN(C)[C@H]1CSC[C@@H](C(=O)NC2CCCC2)C1", "enthalpy_above_the_lowest_of_these_kcal_per_mol": 10.5}
{"isomer": "C1CCC(O[C@H]2CN[C@@H]3SCNC[C@@H]3C2)CC1", "enthalpy_above_the_lowest_of_these_kcal_per_mol": 19.2}
{"isomer": "NC[C@H]1CSC[C@@H]2CCCC[C@H]3CNCO[C@@]312", "enthalpy_above_the_lowest_of_these_kcal_per_mol": 27.7}

## C12H22N2O3S (±0.8 kcal/mol)

{"isomer": "O=S(=O)(NC1CCCC1)[C@H]1NCC[C@@H]2COC[C@@H]21", "enthalpy_above_the_lowest_of_these_kcal_per_mol": 0.0}
{"isomer": "CN[C@]12CC[C@H](/C=N\\O)O[C@]1(C)SC[C@@H](OC)C2", "enthalpy_above_the_lowest_of_these_kcal_per_mol": 43.7}

## C6H10ClNO (±0.19 kcal/mol)

{"isomer": "C/N=C(/CCl)CC(C)=O", "enthalpy_above_the_lowest_of_these_kcal_per_mol": 0.0}
{"isomer": "C/N=C(\\CCl)CC(C)=O", "enthalpy_above_the_lowest_of_these_kcal_per_mol": 0.4}

## C9H13NO (±0.2 kcal/mol)

{"isomer": "N[C@H]1CC[C@H](c2ccco2)C1", "enthalpy_above_the_lowest_of_these_kcal_per_mol": 0.0}
{"isomer": "N[C@H]1CC[C@@H](c2ccco2)C1", "enthalpy_above_the_lowest_of_these_kcal_per_mol": 0.1}